Computed heats of reaction (gas phase, 298.15 K, ±0.03 eV)

reaction: type | reaction enthalpy (eV) | Gibbs energy of reaction (eV)
- C#CC1CCC(C#N)N1 + ClCl → C#CC1CCC(Cl)(C#N)N1 + Cl: chlorination of a saturated carbon | -1.304 | -1.272
- C=CC(=O)OCC#CC + O → CC#CCOC(=O)CCO: addition of water to the C=C bond | -0.458 | 0.038
- O=[N+]([O-])c1cc(-c2ccccc2)cc([N+](=O)[O-])c1 + O[N+](=O)[O-] → O=[N+]([O-])c1cc(-c2ccccc2)cc([N+](=O)[O-])c1[N+](=O)[O-] + O: nitration of the aromatic ring with nitric acid | -0.500 | -0.424